Calculated forces (±0.009 eV/Å), one bond to hydrogen stretched or pressed. Atoms in the order of the SMILES, hydrogens last

molecule                    bond    relaxed length (Å)  length (Å)  force on H, away from its neighbour (eV/Å)  energy above the relaxed shape (eV)
C[C@H]1CC[C@H](C(=O)O)C1    C1–H11  1.10                1.20        -2.59                                       0.16
NCCC[C@H](Br)C(F)(F)F       C3–H16  1.10                1.20        -2.58                                       0.16
N#Cc1ccc([C@H]2CCC=C2F)cc1  C7–H17  1.10                1.43        -4.20                                       0.95